Calculated reaction thermochemistry (isolated molecules, 298.15 K, ±0.6 kcal/mol)

reaction: reaction enthalpy (kcal/mol) | Gibbs energy of reaction (kcal/mol)
CC(=O)c1ccncc1S + O[N+](=O)[O-] (nitric acid) ⇌ CC(=O)c1c(S)cncc1[N+](=O)[O-] + O (water): -23.8 | -22.9
CC(=O)c1ccncc1S + NO (hydroxylamine) ⇌ CC(=NO)c1ccncc1S + O (water): -10.4 | -9.4
CC(=O)NC1COC1=O + ClCl (chlorine) ⇌ CC(=O)NC1(Cl)COC1=O + Cl (hydrogen chloride): -27.8 | -26.7
CC(=O)NC1COC1=O + O (water) ⇌ CC(=O)O (acetic acid) + NC1COC1=O: 4.0 | 3.0
CSCS(N)(=O)=O + ClCl (chlorine) ⇌ NS(=O)(=O)CSCCl + Cl (hydrogen chloride): -26.8 | -26.0
CSCS(N)(=O)=O + ClCl (chlorine) ⇌ CSC(Cl)S(N)(=O)=O + Cl (hydrogen chloride): -23.9 | -23.2
O=C(OCS)c1cccc(C(F)(F)F)c1 + O (water) ⇌ O=C(O)c1cccc(C(F)(F)F)c1 + OCS: 3.3 | 1.3
O=C(OCS)c1cccc(C(F)(F)F)c1 + C (methane) ⇌ Cc1cccc(C(=O)OCS)c1 + FC(F)F (fluoroform): 4.4 | 1.8
CCC(C)C(=O)OC + C (methane) ⇌ CC (ethane) + COC(=O)C(C)C: 2.9 | 1.9
CCC(C)C(=O)OC + O (water) ⇌ CCC(C)C(=O)O + CO (methanol): 5.0 | 3.7
COC(=O)COC(=O)c1cccc(C(N)=O)c1 + O (water) ⇌ COC(=O)CO + NC(=O)c1cccc(C(=O)O)c1: 1.4 | -1.1
COC(=O)COC(=O)c1cccc(C(N)=O)c1 + ClCl (chlorine) ⇌ COC(=O)COC(=O)c1cc(C(N)=O)ccc1Cl + Cl (hydrogen chloride): -24.8 | -24.3
CS(=O)(=O)COS(=O)(=O)O + ClCl (chlorine) ⇌ O=S(=O)(CCl)COS(=O)(=O)O + Cl (hydrogen chloride): -21.5 | -20.9
CS(=O)(=O)COS(=O)(=O)O + O (water) ⇌ CS(=O)(=O)CO + O=S(=O)(O)O: 3.6 | 1.5
NC(=O)CN=CCCl + ClCl (chlorine) ⇌ NC(=O)C(Cl)N=CCCl + Cl (hydrogen chloride): -26.1 | -25.6
NC(=O)CN=CCCl + C (methane) ⇌ CC=NCC(N)=O + CCl (chloromethane): 1.3 | -0.2